Effects of one substituent (calculated, isolated molecules, 298.15 K, from a machine-learned potential, ±0.5 kcal/mol):

Deprotonation enthalpy:

substituent: molecule | product | deprotonation enthalpy (kcal/mol)
nitro: O=[N+]([O-])c1c[nH]c(C2CC2)n1 | O=[N+]([O-])c1c[n-]c(C2CC2)n1 | 327.8
cyano: N#Cc1c[nH]c(C2CC2)n1 | N#Cc1c[n-]c(C2CC2)n1 | 330.7
carboxy: O=C(O)c1c[nH]c(C2CC2)n1 | O=C(O)c1c[n-]c(C2CC2)n1 | 331.0
trifluoromethyl: FC(F)(F)c1c[nH]c(C2CC2)n1 | FC(F)(F)c1c[n-]c(C2CC2)n1 | 335.9
methoxycarbonyl: COC(=O)c1c[nH]c(C2CC2)n1 | COC(=O)c1c[n-]c(C2CC2)n1 | 337.8
bromo: Brc1c[nH]c(C2CC2)n1 | Brc1c[n-]c(C2CC2)n1 | 339.2
acetoxy: CC(=O)Oc1c[nH]c(C2CC2)n1 | CC(=O)Oc1c[n-]c(C2CC2)n1 | 340.7
hydroxymethyl: OCc1c[nH]c(C2CC2)n1 | OCc1c[n-]c(C2CC2)n1 | 343.4
vinyl: C=Cc1c[nH]c(C2CC2)n1 | C=Cc1c[n-]c(C2CC2)n1 | 344.3
acetamido: CC(=O)Nc1c[nH]c(C2CC2)n1 | CC(=O)Nc1c[n-]c(C2CC2)n1 | 345.4
cyclopropyl: c1[nH]c(C2CC2)nc1C1CC1 | c1[n-]c(C2CC2)nc1C1CC1 | 348.7
isopropyl: CC(C)c1c[nH]c(C2CC2)n1 | CC(C)c1c[n-]c(C2CC2)n1 | 348.8

Proton affinity:

substituent: molecule | product | proton affinity (kcal/mol)
trifluoromethyl: O=C(CBr)OCC(F)(F)F | [OH+]=C(CBr)OCC(F)(F)F | 187.0
chloro: O=C(CBr)OCCl | [OH+]=C(CBr)OCCl | 189.1
methylsulfonyl: CS(=O)(=O)COC(=O)CBr | CS(=O)(=O)COC(=[OH+])CBr | 193.2
mercapto: O=C(CBr)OCS | [OH+]=C(CBr)OCS | 194.0
phenoxy: O=C(CBr)OCOc1ccccc1 | [OH+]=C(CBr)OCOc1ccccc1 | 197.8
methyl: CCOC(=O)CBr | CCOC(=[OH+])CBr | 197.8
methoxy: COCOC(=O)CBr | COCOC(=[OH+])CBr | 198.1
methylthio: CSCOC(=O)CBr | CSCOC(=[OH+])CBr | 198.1
isopropyl: CC(C)COC(=O)CBr | CC(C)COC(=[OH+])CBr | 198.8
acetoxy: CC(=O)OCOC(=O)CBr | CC(=O)OCOC(=[OH+])CBr | 200.8
benzyl: O=C(CBr)OCCc1ccccc1 | [OH+]=C(CBr)OCCc1ccccc1 | 202.8
methoxymethyl: COCCOC(=O)CBr | COCCOC(=[OH+])CBr | 208.9